Geometry (calculated, isolated molecules, Å, at the energy minimum)

O=C(O)c1cc(=O)[nH]c(=O)[nH]1, C5H4N2O4:

15
C5H4N2O4
O 0.5214 1.1695 2.8319
H -1.8477 1.8827 -2.6576
H -0.6894 1.9707 0.5807
N 0.9705 -0.7456 1.6996
C 0.9534 -1.5922 0.6068
N 0.3026 -1.0590 -0.4842
C -0.2385 0.9941 0.5897
O -0.9082 -0.2138 -2.7254
C -0.2683 0.1863 -0.4860
C -0.9072 0.5365 -1.7839
H 1.4411 -1.1038 2.5168
O 1.4577 -2.6891 0.6084
H 0.2505 -1.6195 -1.3208
O -1.4644 1.7494 -1.7813
C 0.4266 0.5338 1.8053

Rotational constants (GHz): 1.746, 0.899, 0.593

N[C@H]1[C@H](C(=O)CS(N)(=O)=O)[C@H](F)C[C@@]2(Br)CSCC[C@H]12, C11H18BrFN2O3S2:

38
C11H18BrFN2O3S2
C -1.4879 -2.4661 1.4822
C 2.2463 2.5816 -0.0486
O 1.8984 1.4852 2.0038
H 1.4852 3.2463 -0.4548
C -0.9853 -1.3623 0.5515
C -0.4066 1.3108 -0.5718
H 0.8433 -1.9053 2.4405
H 1.2085 -0.0650 -0.5403
H -2.0144 -2.0238 2.3297
H 1.8561 -0.6939 2.1369
C -1.5553 0.4648 -1.0709
H -0.6310 -3.0215 1.8640
H -0.4183 0.1091 2.0185
H -3.8902 -0.8439 -1.2855
F -0.8738 2.3385 0.2531
C -2.3893 -3.4697 0.7773
Br -3.1494 0.4099 1.2904
N 1.1684 -1.2960 1.7025
H 3.6210 3.4269 -2.9791
O 4.1726 1.0675 -0.8724
H 2.9427 3.1455 0.5661
C 1.6192 1.4992 0.8292
H -0.4776 -1.8549 -0.2913
C 0.0647 -0.4633 1.2191
C -2.1203 -0.5528 -0.0872
H -1.1735 -0.0970 -1.9302
O 2.2457 1.4558 -2.4024
H 4.8886 3.2525 -1.8795
N 3.8891 3.2647 -2.0196
S -3.8990 -2.7244 0.1321
C -3.0976 -1.4497 -0.8474
C 0.6438 0.5177 0.1976
H -2.3459 1.1213 -1.4346
H -1.8505 -3.9536 -0.0405
S 3.1697 1.9230 -1.4152
H -2.7132 -4.2468 1.4678
H -2.5428 -1.9255 -1.6617
H 0.0586 1.7954 -1.4291

Rotational constants (GHz): 0.498, 0.130, 0.124

CCN(CCl)C(=O)O, C4H8ClNO2:

16
C4H8ClNO2
O 0.9498 1.9628 0.8085
Cl 1.7474 -2.3703 -0.3125
H -0.2243 -1.5925 -1.3134
O 2.1109 1.1412 -0.9376
H -2.7306 -0.0427 1.2678
C 0.6861 -1.0804 -1.0210
H -2.3129 -0.3133 -0.4245
H -1.9834 1.2532 0.3271
C -1.9958 0.1782 0.4950
C 1.1359 1.0864 -0.0025
H -0.6159 -1.3704 1.1246
H 1.2131 -0.6975 -1.8826
N 0.3897 -0.0494 -0.0995
C -0.6207 -0.2991 0.9249
H -0.3052 0.2126 1.8297
H 2.5558 1.9812 -0.7841

Rotational constants (GHz): 2.015, 1.329, 0.908

CO[C@H]1O[C@H](SCn2cnc(O)c2[N+](=O)[O-])S[C@H]2CCCC[C@H]12, C13H19N3O5S2:

42
C13H19N3O5S2
C -0.8368 0.8831 -1.4048
N 1.8409 -1.8553 1.7397
O 0.5500 0.1480 4.3146
H -2.2474 2.4960 -1.2752
H 0.5339 0.8335 -3.8237
C 1.8584 -2.9312 0.7687
S 1.0155 -1.1256 -1.8354
O -0.1715 -2.4761 4.5920
N 0.5083 -2.7958 3.5991
C 1.1133 -0.4114 3.2563
H -1.4182 0.3645 -2.1741
H -1.3184 2.5920 -3.5786
H 2.1323 1.1565 -3.1703
O -0.4434 -0.7915 0.3629
H -0.6616 2.8699 -0.6133
H -4.1972 -0.5679 0.9688
H -1.0754 1.0396 0.7509
H 2.5482 -2.6331 -0.0159
C -1.2415 0.3111 -0.0500
C 0.6438 0.6575 -1.6943
H 2.8162 -0.3697 0.5961
H 1.0418 3.2562 -3.9426
H 0.0793 -0.5720 4.7708
C -0.7494 3.0260 -2.7514
N 1.8550 0.2963 2.3783
H -3.0289 0.4547 1.8376
H -2.6656 -1.2630 1.5491
C -0.2299 -1.7363 -0.6497
C -1.1765 2.3746 -1.4430
H -0.9816 4.0911 -2.7289
C 1.0663 1.3203 -3.0022
O -2.5851 -0.0370 -0.1281
C 0.7392 2.8093 -2.9951
C -3.1426 -0.3749 1.1356
C 2.2458 -0.5941 1.4816
O 0.6995 -3.9518 3.2391
C 1.0770 -1.7468 2.8882
H 2.1848 -3.8558 1.2342
H 1.3126 3.3079 -2.2085
S 0.2365 -3.3159 0.0683
H 1.2339 1.0657 -0.8682
H -1.1613 -1.9488 -1.1788

Rotational constants (GHz): 0.387, 0.163, 0.153